C56 fullerenes with a closed shell (from a machine-learned potential, ±0.17 eV), calculated

| cage | pairs of pentagons that share an edge | roundness (shortest over longest axis) | energy above the lowest C56 cage with a closed shell (eV) |
| --- | --- | --- | --- |
| C56 no. 793 | 7 | 0.76 | 3.31 |
| C56 no. 66 | 11 | 0.63 | 6.86 |
| C56 no. 176 | 10 | 0.69 | 6.38 |
| C56 no. 371 | 10 | 0.69 | 6.07 |
| C56 no. 593 | 8 | 0.71 | 4.64 |
| C56 no. 654 | 8 | 0.74 | 4.52 |
| C56 no. 413 | 8 | 0.78 | 4.18 |
| C56 no. 128 | 10 | 0.65 | 5.69 |